## Conformers of CC(=O)O[C@@H]1CCN(C(C)(C)C)C1, computed (isolated molecules, atoms numbered as in the SMILES, hydrogens last, ±0.4 kJ/mol)

{"conformer": "1", "shape": "C1-C2-O4-C5 180°; C2-O4-C5-C6 -173°; C7-N8-C9-C10 63°", "relative_energy_kj_per_mol": 0.00}
{"conformer": "2", "shape": "C1-C2-O4-C5 180°; C2-O4-C5-C6 -168°; C7-N8-C9-C10 61°", "relative_energy_kj_per_mol": 0.96}
{"conformer": "3", "shape": "C1-C2-O4-C5 179°; C2-O4-C5-C6 -75°; C7-N8-C9-C10 61°", "relative_energy_kj_per_mol": 1.68}
{"conformer": "4", "shape": "C1-C2-O4-C5 -178°; C2-O4-C5-C6 -75°; C7-N8-C9-C10 58°", "relative_energy_kj_per_mol": 2.05}